Electron affinities of radicals (computed, isolated molecules, 298.15 K, ±0.02 eV)

radical: anion; electron affinity (eV)
- [CH2]C(=O)NCC=CCS: [CH2-]C(=O)NCC=CCS; 1.737
- [CH2]C(=O)OCC=CCC1CC1: [CH2-]C(=O)OCC=CCC1CC1; 1.784
- [CH2]C(=O)OCC=CCC(C)C: [CH2-]C(=O)OCC=CCC(C)C; 1.786
- [CH2]C(=O)OCC=CCC(C)(C)C: [CH2-]C(=O)OCC=CCC(C)(C)C; 1.866
- [CH2]C(=O)NCC=CCO[N+](=O)[O-]: [CH2-]C(=O)NCC=CCO[N+](=O)[O-]; 1.871
- [CH2]C(=O)OCC=CCBr: [CH2-]C(=O)OCC=CCBr; 1.973
- [CH2]C(=O)OCC=CCC=O: [CH2-]C(=O)OCC=CCC=O; 1.980
- CC(=O)OCC=C[CH]C(=O)O: CC(=O)OCC=C[CH-]C(=O)O; 2.142
- CC(=O)OCC=C[CH]C=O: CC(=O)OCC=C[CH-]C=O; 2.165
- [CH2]C(=O)NCC=CCS(C)(=O)=O: [CH2-]C(=O)NCC=CCS(C)(=O)=O; 2.240
- [CH2]C(=O)OCC=CCP(C)(C)=O: [CH2-]C(=O)OCC=CCP(C)(C)=O; 2.294
- [CH2]S(=O)(=O)CC=CCOC(C)=O: [CH2-]S(=O)(=O)CC=CCOC(C)=O; 2.355
- CC(=O)OCC=C[CH]S(C)(=O)=O: CC(=O)OCC=C[CH-]S(C)(=O)=O; 2.360
- CC(=O)NCC=C[CH]S(C)(=O)=O: CC(=O)NCC=C[CH-]S(C)(=O)=O; 2.392
- [CH2]C(=O)OCC=CCS(C)(=O)=O: [CH2-]C(=O)OCC=CCS(C)(=O)=O; 2.444
- [CH2]C(=O)OCC=CCC(=O)O: [CH2-]C(=O)OCC=CCC(=O)O; 2.729
- CC(=O)NCC=CC[S]: CC(=O)NCC=CC[S-]; 2.756
- [CH2]S(=O)(=O)CC=CCNC(C)=O: [CH2-]S(=O)(=O)CC=CCNC(C)=O; 2.812
- CC(=O)[N]CC=CCS: CC(=O)[N-]CC=CCS; 2.925
- CC(=O)[N]CC=CCO[N+](=O)[O-]: CC(=O)[N-]CC=CCO[N+](=O)[O-]; 3.081
- CC(=O)[N]CC=CCS(C)(=O)=O: CC(=O)[N-]CC=CCS(C)(=O)=O; 3.386
- CC(=O)OCC=CCC([O])=O: CC(=O)OCC=CCC(=O)[O-]; 3.618
- CC(=O)OCC=CCOS([O])(=O)=O: CC(=O)OCC=CCOS(=O)(=O)[O-]; 4.935